Computed geometry (gas phase, Å, at the energy minimum)

CCNCc1cnc(N(/C=N\c2cc[nH]n2)B(O)OC(F)F)o1, C11H15BF2N6O3:

38
C11H15BF2N6O3
C -0.97 1.45 -5.19
C -0.05 1.89 -4.06
N -0.79 2.69 -3.10
C 0.01 3.15 -1.98
C 0.70 2.09 -1.20
C 1.98 1.76 -0.93
N 2.02 0.60 -0.15
C 0.77 0.29 0.00
N 0.25 -0.77 0.71
C -1.16 -0.79 0.86
N -1.79 -0.99 1.95
C -1.11 -1.09 3.17
C -0.06 -0.29 3.69
C 0.18 -0.82 4.93
N -0.68 -1.86 5.08
N -1.48 -2.03 4.02
B 1.15 -1.80 1.26
O 2.47 -1.59 1.33
O 0.70 -3.01 1.72
C -0.42 -3.70 1.37
F -0.70 -3.51 0.05
F -0.15 -5.00 1.53
O -0.10 1.13 -0.59
H -1.41 2.31 -5.68
H -0.43 0.86 -5.92
H -1.78 0.83 -4.80
H 0.75 2.51 -4.46
H 0.42 1.01 -3.61
H -1.58 2.16 -2.75
H 0.78 3.83 -2.35
H -0.64 3.73 -1.31
H 2.88 2.26 -1.23
H -1.73 -0.63 -0.04
H 0.43 0.55 3.23
H 0.88 -0.55 5.70
H -0.77 -2.47 5.87
H 2.73 -0.74 0.92
H -1.29 -3.44 1.96

Rotational constants (GHz): 0.442, 0.144, 0.132

CCNN[C@@H](Nc1nncc2cnccc12)n1ccc2c1CC2, C16H19N7:

42
C16H19N7
C 0.21 -4.13 0.65
C -1.21 -3.72 0.28
N -1.33 -2.27 0.23
N -1.33 -1.73 1.55
C -0.91 -0.34 1.52
N 0.41 -0.31 0.98
C 1.14 0.85 0.98
N 0.74 1.81 1.79
N 1.45 2.97 1.87
C 2.50 3.14 1.12
C 2.99 2.16 0.22
C 4.13 2.34 -0.59
N 4.58 1.42 -1.42
C 3.90 0.25 -1.49
C 2.78 -0.03 -0.75
C 2.30 0.95 0.14
N -1.80 0.51 0.73
C -2.97 1.08 1.19
C -3.65 1.70 0.15
C -2.84 1.47 -0.99
C -1.76 0.75 -0.61
C -1.04 0.82 -1.94
C -2.30 1.65 -2.41
H 0.91 -3.80 -0.12
H 0.50 -3.67 1.59
H 0.29 -5.21 0.74
H -1.92 -4.16 1.00
H -1.47 -4.09 -0.71
H -2.19 -2.00 -0.25
H -2.26 -1.77 1.96
H -0.91 0.04 2.54
H 0.51 -0.94 0.19
H 3.01 4.09 1.23
H 4.68 3.27 -0.55
H 4.30 -0.48 -2.17
H 2.29 -0.99 -0.85
H -3.23 1.01 2.23
H -4.57 2.24 0.26
H -0.88 -0.13 -2.45
H -0.11 1.40 -1.94
H -2.87 1.17 -3.21
H -2.06 2.67 -2.70

Rotational constants (GHz): 0.347, 0.209, 0.172

CCNN[C@@H]1C[C@@]1(CCC(=O)OC1CSC1)C(F)(F)F, C12H19F3N2O2S:

39
C12H19F3N2O2S
C 4.37 3.00 -1.78
C 3.65 1.78 -2.34
N 2.75 1.09 -1.41
N 1.65 1.88 -0.96
C 0.54 1.74 -1.86
C -0.81 2.09 -1.31
C -0.45 0.65 -1.57
C -0.23 -0.28 -0.40
C -1.50 -0.62 0.37
C -1.21 -1.36 1.64
O -0.11 -1.63 2.07
O -2.35 -1.69 2.28
C -2.16 -2.36 3.53
C -1.72 -3.82 3.48
S -2.82 -4.18 4.90
C -3.49 -2.60 4.24
C -1.07 0.01 -2.77
F -1.19 0.87 -3.80
F -0.36 -1.03 -3.21
F -2.31 -0.45 -2.52
H 5.02 3.44 -2.53
H 4.98 2.73 -0.92
H 3.67 3.78 -1.47
H 3.06 2.05 -3.22
H 4.38 1.04 -2.67
H 3.26 0.81 -0.58
H 1.90 2.86 -0.88
H 0.71 1.95 -2.91
H -0.85 2.38 -0.27
H -1.51 2.58 -1.97
H 0.26 -1.19 -0.74
H 0.47 0.21 0.28
H -2.05 0.29 0.63
H -2.19 -1.22 -0.22
H -1.48 -1.78 4.15
H -0.66 -4.01 3.63
H -2.08 -4.32 2.58
H -3.78 -1.88 4.99
H -4.29 -2.79 3.54

Rotational constants (GHz): 0.498, 0.114, 0.100

CCNN[C@@H]1C[C@]1(CCC(=O)OC1CSC1)C(F)(F)F, C12H19F3N2O2S:

39
C12H19F3N2O2S
C 2.08 -3.97 -1.12
C 1.41 -3.83 0.23
N 1.61 -2.47 0.74
N 1.06 -2.34 2.04
C 0.67 -0.99 2.28
C -0.23 -0.72 3.45
C -0.75 -0.57 2.04
C -0.96 0.82 1.49
C -0.82 0.89 -0.02
C -0.69 2.30 -0.51
O -0.32 3.24 0.15
O -1.00 2.40 -1.82
C -0.86 3.71 -2.37
C 0.57 4.19 -2.63
S -0.01 4.99 -4.18
C -1.33 3.76 -3.82
C -1.75 -1.60 1.57
F -1.48 -2.02 0.32
F -2.98 -1.06 1.52
F -1.83 -2.68 2.34
H 1.93 -4.97 -1.52
H 3.16 -3.81 -1.04
H 1.68 -3.24 -1.82
H 0.34 -3.98 0.15
H 1.81 -4.58 0.93
H 2.61 -2.27 0.76
H 1.71 -2.65 2.75
H 1.40 -0.22 2.04
H -0.57 -1.57 4.01
H -0.08 0.19 4.02
H -0.21 1.47 1.94
H -1.93 1.21 1.80
H -1.66 0.42 -0.53
H 0.07 0.35 -0.34
H -1.39 4.43 -1.75
H 1.24 3.36 -2.85
H 1.00 4.86 -1.89
H -2.34 4.10 -4.00
H -1.13 2.83 -4.34

Rotational constants (GHz): 0.478, 0.126, 0.114